**Reaction enthalpies from bond strengths (computed, gas phase, 298.15 K, bond dissociation enthalpies in kJ/mol, ±2 kJ/mol)**

CC(=O)NCC#CCCO + F -> CC(=O)NCC#CF + CCO; broken C-C in CC(=O)NCC#CCCO 536, F-H in F 570; formed C-F in CC(=O)NCC#CF 540, C-H in CCO 426; ΔH 1106 - 966 = 140 kJ/mol

CC(=O)NCC#CCN + N -> NCC#CCN + CC(N)=O; broken C-N in CC(=O)NCC#CCN 344, N-H in N 449; formed C-N in NCC#CCN 307, N-H in CC(N)=O 467; ΔH 793 - 774 = 19 kJ/mol